**Computed acidities (isolated molecules, 298.15 K, ±0.4 kcal/mol)**

**C=C(C)CCCN**

ion formed: atom | deprotonation enthalpy (kcal/mol)
C=C(C)CCC[NH-]: N | 394.2

**C=C(C)CCN**

C=C(C)CC[NH-]: N | 393.8

**C=CCCC#N**

C=CC[CH-]C#N: C | 372.0

**C=CCCC=O**

C=CC[CH-]C=O: C | 361.5

**C=CCCCC(=O)OC**

C=CCC[CH-]C(=O)OC: C | 369.6